**Conformers of C#CC[P@@H]CC(F)(F)F (calculated, gas phase, atoms numbered as in the SMILES, hydrogens last, from a machine-learned potential, ±0.1 kcal/mol)**

{"conformer": "1", "shape": "C2-C3-P4-C5 -44°; C3-P4-C5-C6 -85°; P4-C5-C6-F7 -62°", "energy_above_the_lowest_kcal_per_mol": 0.00}
{"conformer": "2", "shape": "C2-C3-P4-C5 63°; C3-P4-C5-C6 67°; P4-C5-C6-F7 -62°", "energy_above_the_lowest_kcal_per_mol": 0.62}
{"conformer": "3", "shape": "C2-C3-P4-C5 -50°; C3-P4-C5-C6 171°; P4-C5-C6-F7 -61°", "energy_above_the_lowest_kcal_per_mol": 0.75}
{"conformer": "4", "shape": "C2-C3-P4-C5 69°; C3-P4-C5-C6 178°; P4-C5-C6-F7 -178°", "energy_above_the_lowest_kcal_per_mol": 1.45}
{"conformer": "5", "shape": "C2-C3-P4-C5 -161°; C3-P4-C5-C6 -86°; P4-C5-C6-F7 58°", "energy_above_the_lowest_kcal_per_mol": 1.68}